## Calculated conformers (gas phase, atoms numbered as in the SMILES, hydrogens last, machine-learned potential, ±0.004 eV)

### CC[C@@H]1C[C@H]2CCC[C@@H]2CCO1

{"conformer": "1", "shape": "C1-C2-C3-C4 -171°", "energy_above_the_lowest_ev": 0.000}
{"conformer": "2", "shape": "C1-C2-C3-C4 -179°", "energy_above_the_lowest_ev": 0.012}
{"conformer": "3", "shape": "C1-C2-C3-C4 -58°", "energy_above_the_lowest_ev": 0.031}
{"conformer": "4", "shape": "C1-C2-C3-C4 60°", "energy_above_the_lowest_ev": 0.040}
{"conformer": "5", "shape": "C1-C2-C3-C4 -167°", "energy_above_the_lowest_ev": 0.151}

### CC(=O)OCNC(=O)OCF

{"conformer": "1", "shape": "C1-C2-O4-C5 -180°; C2-O4-C5-N6 69°; O4-C5-N6-C7 89°; C5-N6-C7-O8 9°; N6-C7-O9-C10 177°", "energy_above_the_lowest_ev": 0.000}
{"conformer": "2", "shape": "C1-C2-O4-C5 180°; C2-O4-C5-N6 69°; O4-C5-N6-C7 89°; C5-N6-C7-O8 8°; N6-C7-O9-C10 -173°", "energy_above_the_lowest_ev": 0.001}
{"conformer": "3", "shape": "C1-C2-O4-C5 -179°; C2-O4-C5-N6 70°; O4-C5-N6-C7 80°; C5-N6-C7-O8 -167°; N6-C7-O9-C10 -176°", "energy_above_the_lowest_ev": 0.070}
{"conformer": "4", "shape": "C1-C2-O4-C5 179°; C2-O4-C5-N6 70°; O4-C5-N6-C7 81°; C5-N6-C7-O8 -166°; N6-C7-O9-C10 -176°", "energy_above_the_lowest_ev": 0.071}
{"conformer": "5", "shape": "C1-C2-O4-C5 180°; C2-O4-C5-N6 -69°; O4-C5-N6-C7 -89°; C5-N6-C7-O8 -9°; N6-C7-O9-C10 177°", "energy_above_the_lowest_ev": 0.096}